Calculated proton affinities (gas phase, 298.15 K, machine-learned potential, ±0.5 kcal/mol)

N#CCNC(=O)CS

ion formed: atom; proton affinity (kcal/mol)
N#CCNC(=[OH+])CS: O; 200.7
N#CCNC(=O)C[SH2+]: S; 182.8

C#CCSC[N+](=O)[O-]

C#CC[SH+]C[N+](=O)[O-]: S; 182.0

CC(=O)CNS(=O)(=O)CS

CC(=[OH+])CNS(=O)(=O)CS: O; 201.9
CC(=O)CNS(=O)(=[OH+])CS: O; 201.0
CC(=O)CNS(=O)(=O)C[SH2+]: S; 185.2

C=CCC1NC1CC#N

C=CCC1[NH2+]C1CC#N: N; 217.7
C=CCC1NC1CC#[NH+]: N; 194.1